Bond lengths and angles, calculated (gas phase, atoms numbered as in the SMILES, hydrogens last):

**O=C=C(Cl)CBr**

bond: length (Å)
O1=C2: 1.159
C2=C3: 1.321
C3-Cl4: 1.727
C3-C5: 1.474
C5-Br6: 1.963
C5-H7: 1.085
C5-H8: 1.085

angle: value (degrees)
O1-C2-C3: 178.8
C2-C3-Cl4: 117.4
C2-C3-C5: 122.4
Cl4-C3-C5: 120.2
C3-C5-Br6: 112.6

**O=C(Nc1cccc2ccncc12)[C@@]12CCCCO[C@@H]1OCCC2**

bond: length (Å)
O1=C2: 1.217
C2-N3: 1.370
N3-C4: 1.401
C4:C5: 1.378
C5:C6: 1.411
C6:C7: 1.368
C7:C8: 1.414
C8:C9: 1.413
C9:C10: 1.368
C10:N11: 1.358
N11:C12: 1.315
C12:C13: 1.421
C2-C14: 1.539
C14-C15: 1.547
C15-C16: 1.528
C16-C17: 1.537
C17-C18: 1.515
C18-O19: 1.435
O19-C20: 1.400
C20-O21: 1.402
O21-C22: 1.431
C22-C23: 1.530
C23-C24: 1.522
C13:C4: 1.432
C20-C14: 1.545
C13:C8: 1.416
C24-C14: 1.544
N3-H25: 1.009
C5-H26: 1.076
C6-H27: 1.081
C7-H28: 1.081
C9-H29: 1.081
C10-H30: 1.081
C12-H31: 1.085
C15-H32: 1.093
C15-H33: 1.092
C16-H34: 1.090
C16-H35: 1.090
C17-H36: 1.091
C17-H37: 1.093
C18-H38: 1.088
C18-H39: 1.088
C20-H40: 1.096
C22-H41: 1.094
C22-H42: 1.088
C23-H43: 1.091
C23-H44: 1.089
C24-H45: 1.092
C24-H46: 1.088

angle: value (degrees)
O1-C2-N3: 124.0
O1-C2-C14: 121.8
N3-C2-C14: 114.2
C2-N3-C4: 128.2
N3-C4-C5: 123.0
N3-C4-C13: 117.4
C5-C4-C13: 119.7
C4-C5-C6: 120.1
C5-C6-C7: 121.7
C6-C7-C8: 119.4
C7-C8-C9: 122.4
C7-C8-C13: 120.0
C9-C8-C13: 117.6
C8-C9-C10: 119.8

**O=C(Nc1cccc2ccncc12)[C@@]12CCCCO[C@H]1OCCC2**

bond: length (Å)
O1=C2: 1.219
C2-N3: 1.363
N3-C4: 1.398
C4:C5: 1.379
C5:C6: 1.411
C6:C7: 1.368
C7:C8: 1.414
C8:C9: 1.413
C9:C10: 1.368
C10:N11: 1.358
N11:C12: 1.315
C12:C13: 1.421
C2-C14: 1.544
C14-C15: 1.533
C15-C16: 1.530
C16-C17: 1.530
C17-C18: 1.527
C18-O19: 1.422
O19-C20: 1.389
C20-O21: 1.415
O21-C22: 1.427
C22-C23: 1.516
C23-C24: 1.523
C13:C4: 1.433
C20-C14: 1.534
C13:C8: 1.416
C24-C14: 1.543
N3-H25: 1.008
C5-H26: 1.076
C6-H27: 1.081
C7-H28: 1.081
C9-H29: 1.081
C10-H30: 1.081
C12-H31: 1.084
C15-H32: 1.089
C15-H33: 1.095
C16-H34: 1.091
C16-H35: 1.092
C17-H36: 1.091
C17-H37: 1.093
C18-H38: 1.087
C18-H39: 1.094
C20-H40: 1.101
C22-H41: 1.097
C22-H42: 1.087
C23-H43: 1.091
C23-H44: 1.091
C24-H45: 1.094
C24-H46: 1.090

angle: value (degrees)
O1-C2-N3: 124.1
O1-C2-C14: 120.1
N3-C2-C14: 115.7
C2-N3-C4: 128.5
N3-C4-C5: 123.3
N3-C4-C13: 117.1
C5-C4-C13: 119.6
C4-C5-C6: 120.1
C5-C6-C7: 121.7
C6-C7-C8: 119.4
C7-C8-C9: 122.4
C7-C8-C13: 120.1
C9-C8-C13: 117.6
C8-C9-C10: 119.7

**C[C@@]1(NO)CNC[C@@H]1F**

bond: length (Å)
C1-C2: 1.518
C2-N3: 1.453
N3-O4: 1.442
C2-C5: 1.534
C5-N6: 1.465
N6-C7: 1.477
C7-C8: 1.525
C8-F9: 1.397
C8-C2: 1.534
C1-H10: 1.088
C1-H11: 1.090
C1-H12: 1.089
N3-H13: 1.015
O4-H14: 0.959
C5-H15: 1.088
C5-H16: 1.093
N6-H17: 1.009
C7-H18: 1.090
C7-H19: 1.089
C8-H20: 1.087

angle: value (degrees)
C1-C2-N3: 110.3
C1-C2-C5: 111.5
C1-C2-C8: 110.2
N3-C2-C5: 109.4
N3-C2-C8: 114.6
C5-C2-C8: 100.4
C2-N3-O4: 108.0
C2-C5-N6: 105.8
C5-N6-C7: 107.2
N6-C7-C8: 107.0
C7-C8-F9: 108.4
C7-C8-C2: 104.3
F9-C8-C2: 108.3

**N#CN1CC[C@@H]2[C@@H](O)CS[C@@H]2C1**

bond: length (Å)
N1#C2: 1.162
C2-N3: 1.341
N3-C4: 1.469
C4-C5: 1.517
C5-C6: 1.527
C6-C7: 1.522
C7-O8: 1.416
C7-C9: 1.524
C9-S10: 1.821
S10-C11: 1.827
C11-C12: 1.524
C12-N3: 1.467
C11-C6: 1.528
C4-H13: 1.097
C4-H14: 1.087
C5-H15: 1.091
C5-H16: 1.090
C6-H17: 1.093
C7-H18: 1.095
O8-H19: 0.959
C9-H20: 1.088
C9-H21: 1.089
C11-H22: 1.089
C12-H23: 1.095
C12-H24: 1.088

angle: value (degrees)
N1-C2-N3: 178.2
C2-N3-C4: 115.4
C2-N3-C12: 115.0
C4-N3-C12: 112.5
N3-C4-C5: 108.8
C4-C5-C6: 113.0
C5-C6-C7: 115.1
C5-C6-C11: 112.9
C7-C6-C11: 105.9
C6-C7-O8: 108.3
C6-C7-C9: 105.5
O8-C7-C9: 113.0
C7-C9-S10: 106.0
C9-S10-C11: 94.0

**N#CN1CC[C@@H]2[C@H](O)CS[C@H]2C1**

bond: length (Å)
N1#C2: 1.162
C2-N3: 1.340
N3-C4: 1.472
C4-C5: 1.524
C5-C6: 1.518
C6-C7: 1.522
C7-O8: 1.416
C7-C9: 1.526
C9-S10: 1.835
S10-C11: 1.820
C11-C12: 1.514
C12-N3: 1.471
C11-C6: 1.522
C4-H13: 1.097
C4-H14: 1.087
C5-H15: 1.090
C5-H16: 1.091
C6-H17: 1.098
C7-H18: 1.090
O8-H19: 0.962
C9-H20: 1.088
C9-H21: 1.087
C11-H22: 1.092
C12-H23: 1.088
C12-H24: 1.096

angle: value (degrees)
N1-C2-N3: 178.3
C2-N3-C4: 115.1
C2-N3-C12: 115.2
C4-N3-C12: 115.9
N3-C4-C5: 110.5
C4-C5-C6: 108.6
C5-C6-C7: 119.0
C5-C6-C11: 109.4
C7-C6-C11: 105.5
C6-C7-O8: 112.5
C6-C7-C9: 104.2
O8-C7-C9: 112.1
C7-C9-S10: 106.1
C9-S10-C11: 93.3